Isomers, computed (isolated molecules, 298.15 K)

C7H13BF3NO3 (±1 kJ/mol):

isomer: ΔH relative to the lowest isomer listed (kJ/mol)
- OB(O)[C@@H]1NCCCC[C@H]1OC(F)(F)F: 2.9
- OB(O)[C@@H]1NCCCC[C@@H]1OC(F)(F)F: 0.0

C9H11N7O (±3 kJ/mol):

- O=C(NCCc1nn[nH]n1)Nc1ccccn1: 0.0
- CO/C(=N/c1ncn[nH]1)c1cc(CN)cnn1: 166.1
- c1ncc(CNCCOc2cncnn2)nn1: 277.9
- CN(C)c1nc[nH]c1NC(=O)c1nccnn1: 107.3
- CC(C)(C(=O)Nc1nnn[nH]1)c1cccnn1: 129.3

C2H7BN2O2 (±0.7 kJ/mol):

- N[C@@H]1N[C@@H]1B(O)O: 0.0
- N[C@@H]1N[C@H]1B(O)O: 0.2